# Calculated heats of reaction (gas phase, 298.15 K, ±3 kJ/mol)

reaction	heat of reaction (kJ/mol)	ΔG (kJ/mol)
C#CC1CCN(F)CC1 + ClCl (chlorine) = C#CC1(Cl)CCN(F)CC1 + Cl (hydrogen chloride)	-125	-121
C#CC1CCN(F)CC1 + [H][H] (hydrogen) = C=CC1CCN(F)CC1	-174	-138
C#CC1CCN(F)CC1 + C (methane) = C#C (acetylene) + CC1CCN(F)CC1	21	21
C#CC1CCN(F)CC1 + ClCl (chlorine) = C#CC1CCN(F)C(Cl)C1 + Cl (hydrogen chloride)	-125	-122
C#CC1CCN(S)CC1 + ClCl (chlorine) = C#CC1CCN(S)CC1Cl + Cl (hydrogen chloride)	-124	-121
C#CC1CCN(S)CC1 + [H][H] (hydrogen) = C=CC1CCN(S)CC1	-170	-133
C#CC1CCN(S)CC1 + ClCl (chlorine) = C#CC1CCN(S)C(Cl)C1 + Cl (hydrogen chloride)	-147	-145
C#CC1CCN(S)CC1 + C (methane) = C#C (acetylene) + CC1CCN(S)CC1	45	44
C#CN1CCC(N)CC1 + [H][H] (hydrogen) = C=CN1CCC(N)CC1	-195	-156
C#CN1CCC(N)CC1 + ClCl (chlorine) = C#CN1CCC(N)CC1Cl + Cl (hydrogen chloride)	-140	-137
C#CN1CCC(N)CC1 + ClCl (chlorine) = C#CN1CCC(N)(Cl)CC1 + Cl (hydrogen chloride)	-156	-152
C#CN1CCC(O)CC1 + ClCl (chlorine) = C#CN1CCC(O)CC1Cl + Cl (hydrogen chloride)	-139	-135
C#CN1CCC(O)CC1 = C#CN1CC=CCC1 + O (water)	47	-2
C#CN1CCC(O)CC1 = C#CN1CCC(=O)CC1 + [H][H] (hydrogen)	65	28
C#CN1CCC(O)CC1 + [H][H] (hydrogen) = C=CN1CCC(O)CC1	-195	-156
C#CN1CCC(O)CC1 + ClCl (chlorine) = C#CN1CCC(O)C(Cl)C1 + Cl (hydrogen chloride)	-134	-131
C#CN1CCC(S)CC1 + ClCl (chlorine) = C#CN1CCC(S)CC1Cl + Cl (hydrogen chloride)	-119	-116
C#CN1CCC(S)CC1 + ClCl (chlorine) = C#CN1CCC(S)C(Cl)C1 + Cl (hydrogen chloride)	-127	-124
C#CN1CCC(S)CC1 + [H][H] (hydrogen) = C=CN1CCC(S)CC1	-195	-156
C#CN1CCCCC1 + ClCl (chlorine) = C#CN1CCCCC1Cl + Cl (hydrogen chloride)	-127	-124
C#CN1CCCCC1 + [H][H] (hydrogen) = C=CN1CCCCC1	-194	-155
C#CN1CCCCC1 + ClCl (chlorine) = C#CN1CCC(Cl)CC1 + Cl (hydrogen chloride)	-131	-129
C1CC(C2CC2)CCN1 + [H][H] (hydrogen) = CCCC1CCNCC1	-145	-114
C1CC(C2CC2)CCN1 + ClCl (chlorine) = ClC1CC(C2CC2)CCN1 + Cl (hydrogen chloride)	-137	-135
C1CC(C2CC2)CCN1 + [H][H] (hydrogen) = CC(C)C1CCNCC1	-150	-117
C1CC(C2CC2)CCN1 + ClCl (chlorine) = ClC1(C2CCNCC2)CC1 + Cl (hydrogen chloride)	-127	-123
C=CC1CCN(C)CC1 + O (water) = CN1CCC(CCO)CC1	-34	13
C=CC1CCN(C)CC1 + Br (hydrogen bromide) = CC(Br)C1CCN(C)CC1	-80	-34
C=CC1CCN(C)CC1 + ClCl (chlorine) = C=CC1CCN(C)CC1Cl + Cl (hydrogen chloride)	-131	-129
C=CC1CCN(C)CC1 + O (water) = CC(O)C1CCN(C)CC1	-48	-1
C=CC1CCN(C)CC1 + Cl (hydrogen chloride) = CC(Cl)C1CCN(C)CC1	-73	-27
C=CC1CCN(C)CC1 + [H][H] (hydrogen) = CCC1CCN(C)CC1	-125	-88
C=CC1CCN(C)CC1 + Br (hydrogen bromide) = CN1CCC(CCBr)CC1	-72	-26
C=CC1CCN(C)CC1 + BrBr (bromine) = CN1CCC(C(Br)CBr)CC1	-124	-75
C=CC1CCN(F)CC1 + ClCl (chlorine) = C=CC1(Cl)CCN(F)CC1 + Cl (hydrogen chloride)	-131	-126
C=CC1CCN(F)CC1 + Br (hydrogen bromide) = FN1CCC(CCBr)CC1	-72	-25
C=CC1CCN(F)CC1 + Cl (hydrogen chloride) = CC(Cl)C1CCN(F)CC1	-72	-26
C=CC1CCN(F)CC1 + C=CC=C (1,3-butadiene) = FN1CCC(C2CC=CCC2)CC1	-161	-99
C=CC1CCN(F)CC1 + ClCl (chlorine) = C=CC1CCN(F)CC1Cl + Cl (hydrogen chloride)	-124	-122
C=CC1CCN(F)CC1 + BrBr (bromine) = FN1CCC(C(Br)CBr)CC1	-119	-69
C=CC1CCN(F)CC1 + O (water) = CC(O)C1CCN(F)CC1	-45	2
C=CC1CCN(F)CC1 + Br (hydrogen bromide) = CC(Br)C1CCN(F)CC1	-79	-33
C=CC1CCN(N)CC1 + Br (hydrogen bromide) = CC(Br)C1CCN(N)CC1	-79	-33
C=CC1CCN(N)CC1 + Cl (hydrogen chloride) = CC(Cl)C1CCN(N)CC1	-73	-27
C=CC1CCN(N)CC1 + [H][H] (hydrogen) = CCC1CCN(N)CC1	-125	-88
C=CC1CCN(N)CC1 + Br (hydrogen bromide) = NN1CCC(CCBr)CC1	-72	-26
C=CC1CCN(N)CC1 + O (water) = NN1CCC(CCO)CC1	-31	14
C=CC1CCN(N)CC1 + ClCl (chlorine) = C=CC1(Cl)CCN(N)CC1 + Cl (hydrogen chloride)	-133	-128
C=CC1CCN(N)CC1 + ClCl (chlorine) = C=CC1CCN(N)C(Cl)C1 + Cl (hydrogen chloride)	-153	-151
C=CC1CCN(N)CC1 + C=CC=C (1,3-butadiene) = NN1CCC(C2CC=CCC2)CC1	-153	-89
C=CC1CCNCC1 + ClCl (chlorine) = C=CC1CCNCC1Cl + Cl (hydrogen chloride)	-132	-130
C=CC1CCNCC1 + Br (hydrogen bromide) = CC(Br)C1CCNCC1	-80	-34
C=CC1CCNCC1 + ClCl (chlorine) = C=CC1CCNC(Cl)C1 + Cl (hydrogen chloride)	-154	-152
C=CC1CCNCC1 + Cl (hydrogen chloride) = ClCCC1CCNCC1	-60	-14
C=CC1CCNCC1 + BrBr (bromine) = BrCC(Br)C1CCNCC1	-125	-76
C=CC1CCNCC1 + Cl (hydrogen chloride) = CC(Cl)C1CCNCC1	-73	-27
C=CC1CCNCC1 + C (methane) = C=C (ethylene) + CC1CCNCC1	20	17
C=CC1CCNCC1 + O (water) = CC(O)C1CCNCC1	-48	0
C=CN1CCC(C)CC1 + ClCl (chlorine) = C=CN1CCC(C)(Cl)CC1 + Cl (hydrogen chloride)	-140	-136
C=CN1CCC(C)CC1 + [H][H] (hydrogen) = CCN1CCC(C)CC1	-105	-70
C=CN1CCC(C)CC1 + BrBr (bromine) = CC1CCN(C(Br)CBr)CC1	-129	-83
C=CN1CCC(C)CC1 + ClCl (chlorine) = C=CN1CCC(C)CC1Cl + Cl (hydrogen chloride)	-146	-143
C=CN1CCC(C)CC1 + Br (hydrogen bromide) = CC1CCN(C(C)Br)CC1	-87	-42
C=CN1CCC(C)CC1 + Cl (hydrogen chloride) = CC1CCN(CCCl)CC1	-39	4
C=CN1CCC(C)CC1 + Br (hydrogen bromide) = CC1CCN(CCBr)CC1	-42	2